Electron affinities of radicals, calculated (gas phase, 298.15 K, ±2 kJ/mol):

{"radical": "CC(=O)Nc1cnc(C=Cn2nc3c(n2)C(N[NH])CC3)[nH]1", "anion": "CC(=O)Nc1cnc(C=Cn2nc3c(n2)C(N[NH-])CC3)[nH]1", "electron_affinity_kj_per_mol": 53.9}
{"radical": "CC(=O)Nc1cnc(C=Cn2nc3c(n2)C([N]N)CC3)[nH]1", "anion": "CC(=O)Nc1cnc(C=Cn2nc3c(n2)C([N-]N)CC3)[nH]1", "electron_affinity_kj_per_mol": 76.0}
{"radical": "O=C1[CH]NC(=O)N1", "anion": "O=c1[cH-][nH]c(=O)[nH]1", "electron_affinity_kj_per_mol": 165.6}
{"radical": "[CH2]C(=O)c1cccc(CC)c1", "anion": "[CH2-]C(=O)c1cccc(CC)c1", "electron_affinity_kj_per_mol": 197.6}
{"radical": "[NH]c1ccc(C2=CC(Br)C2)cc1", "anion": "[NH-]c1ccc(C2=CC(Br)C2)cc1", "electron_affinity_kj_per_mol": 218.4}
{"radical": "[CH2]C(=O)Nc1cnc(C=Cn2nc3c(n2)C(NN)CC3)[nH]1", "anion": "[CH2-]C(=O)Nc1cnc(C=Cn2nc3c(n2)C(NN)CC3)[nH]1", "electron_affinity_kj_per_mol": 233.8}
{"radical": "CC(=O)[N]c1cnc(C=Cn2nc3c(n2)C(NN)CC3)[nH]1", "anion": "CC(=O)[N-]c1cnc(C=Cn2nc3c(n2)C(NN)CC3)[nH]1", "electron_affinity_kj_per_mol": 254.9}
{"radical": "CC(=O)NC1=CN=C(C=Cn2nc3c(n2)C(NN)CC3)[N]1", "anion": "CC(=O)Nc1cnc(C=Cn2nc3c(n2)C(NN)CC3)[n-]1", "electron_affinity_kj_per_mol": 258.9}
{"radical": "[CH2]S(=O)(=O)c1ccnc(Br)n1", "anion": "[CH2-]S(=O)(=O)c1ccnc(Br)n1", "electron_affinity_kj_per_mol": 282.3}
{"radical": "O=C1C[N]C(=O)N1", "anion": "O=C1C[N-]C(=O)N1", "electron_affinity_kj_per_mol": 308.2}
{"radical": "O=C1CNC(=O)[N]1", "anion": "O=C1CNC(=O)[N-]1", "electron_affinity_kj_per_mol": 383.6}